## Heats of reaction, computed (isolated molecules, 298.15 K, from a machine-learned potential, ±0.04 eV)

| reaction | type | heat of reaction (eV) |
| --- | --- | --- |
| C=COC(C=CCC(=O)O)c1ccc(C#N)cc1 + Cl = C=COC(c1ccc(C#N)cc1)C(Cl)CCC(=O)O | addition of hydrogen chloride to the C=C bond | -0.669 |
| COCCOCOCOC + ClCl = COCCOCOCOCCl + Cl | chlorination of a saturated carbon | -1.409 |